Calculated enthalpies of isomers (isolated molecules, 298.15 K, ±0.2 kcal/mol)

C5H6O3S

| isomer | relative enthalpy (kcal/mol) |
| --- | --- |
| C#C[C@@H]1O[C@@H]1S(C)(=O)=O | 3.2 |
| C#C[C@@H]1O[C@H]1S(C)(=O)=O | 0.0 |

C7H11ClO2

| isomer | relative enthalpy (kcal/mol) |
| --- | --- |
| C=C[C@@H](COC)O/C=C\Cl | 0.0 |
| C=C[C@@H](COC)O/C=C/Cl | 1.6 |

C15H20N6OS

| isomer | relative enthalpy (kcal/mol) |
| --- | --- |
| Cc1nc(NC(=O)n2cccn2)sc1N/C=N\C1CCCCC1 | 3.7 |
| Cc1nc(NC(=O)n2cccn2)sc1N/C=N/C1CCCCC1 | 0.0 |